Calculated effects of one substituent (isolated molecules, 298.15 K, from a machine-learned potential, ±2 kJ/mol)

**Deprotonation enthalpy**

| substituent | molecule | product | deprotonation enthalpy (kJ/mol) |
| --- | --- | --- | --- |
| nitro | O=[N+]([O-])CC#CC[N+](=O)[O-] | O=[N+]([O-])[CH-]C#CC[N+](=O)[O-] | 1383 |
| formyl | O=CCC#CC[N+](=O)[O-] | O=C[CH-]C#CC[N+](=O)[O-] | 1402 |
| cyano | N#CCC#CC[N+](=O)[O-] | N#C[CH-]C#CC[N+](=O)[O-] | 1409 |
| carboxy | O=C(O)CC#CC[N+](=O)[O-] | O=C(O)[CH-]C#CC[N+](=O)[O-] | 1414 |
| methylsulfonyl | CS(=O)(=O)CC#CC[N+](=O)[O-] | CS(=O)(=O)[CH-]C#CC[N+](=O)[O-] | 1423 |
| acetyl | CC(=O)CC#CC[N+](=O)[O-] | CC(=O)[CH-]C#CC[N+](=O)[O-] | 1431 |
| methoxycarbonyl | COC(=O)CC#CC[N+](=O)[O-] | COC(=O)[CH-]C#CC[N+](=O)[O-] | 1433 |
| carbamoyl | NC(=O)CC#CC[N+](=O)[O-] | NC(=O)[CH-]C#CC[N+](=O)[O-] | 1465 |

**Exchange of bromine for amino with N**

| substituent | molecule | product | reaction enthalpy (kJ/mol) |
| --- | --- | --- | --- |
| mercapto | CC(=O)CCC(S)Br | CC(=O)CCC(N)S + Br | 7 |
| 2-thienyl | CC(=O)CCC(Br)c1cccs1 | CC(=O)CCC(N)c1cccs1 + Br | 19 |
| aminomethyl | CC(=O)CCC(Br)CN | CC(=O)CCC(N)CN + Br | 20 |
| 4-methoxyphenyl | COc1ccc(C(Br)CCC(C)=O)cc1 | COc1ccc(C(N)CCC(C)=O)cc1 + Br | 21 |
| methyl | CC(=O)CCC(C)Br | CC(=O)CCC(C)N + Br | 23 |
| H | CC(=O)CCCBr | CC(=O)CCCN + Br | 23 |